Effects of one substituent (computed, gas phase, 298.15 K, ±0.5 kcal/mol):

Addition of water to the C≡N bond with O

{"substituent": "acetamido", "molecule": "CC(=O)NCC(C#N)C(=O)O", "product": "CC(=O)NCC(C(N)=O)C(=O)O", "reaction_enthalpy_kcal_per_mol": -28.5}
{"substituent": "phenoxy", "molecule": "N#CC(COc1ccccc1)C(=O)O", "product": "NC(=O)C(COc1ccccc1)C(=O)O", "reaction_enthalpy_kcal_per_mol": -25.1}
{"substituent": "2-hydroxyethyl", "molecule": "N#CC(CCCO)C(=O)O", "product": "NC(=O)C(CCCO)C(=O)O", "reaction_enthalpy_kcal_per_mol": -24.4}
{"substituent": "nitro", "molecule": "N#CC(C[N+](=O)[O-])C(=O)O", "product": "NC(=O)C(C[N+](=O)[O-])C(=O)O", "reaction_enthalpy_kcal_per_mol": -24.3}
{"substituent": "dimethylamino", "molecule": "CN(C)CC(C#N)C(=O)O", "product": "CN(C)CC(C(N)=O)C(=O)O", "reaction_enthalpy_kcal_per_mol": -24.3}
{"substituent": "trifluoromethoxy", "molecule": "N#CC(COC(F)(F)F)C(=O)O", "product": "NC(=O)C(COC(F)(F)F)C(=O)O", "reaction_enthalpy_kcal_per_mol": -24.2}
{"substituent": "4-fluorophenyl", "molecule": "N#CC(Cc1ccc(F)cc1)C(=O)O", "product": "NC(=O)C(Cc1ccc(F)cc1)C(=O)O", "reaction_enthalpy_kcal_per_mol": -22.2}
{"substituent": "H", "molecule": "CC(C#N)C(=O)O", "product": "CC(C(N)=O)C(=O)O", "reaction_enthalpy_kcal_per_mol": -21.4}

Bond dissociation enthalpy

{"substituent": "H", "molecule": "CC(C(=O)O)C(F)(F)F", "product": "C[C](C(=O)O)C(F)(F)F + [H]", "bond_dissociation_enthalpy_kcal_per_mol": 95.8}
{"substituent": "hydroxymethyl", "molecule": "O=C(O)C(CCO)C(F)(F)F", "product": "O=C(O)[C](CCO)C(F)(F)F + [H]", "bond_dissociation_enthalpy_kcal_per_mol": 95.9}
{"substituent": "4-cyanophenyl", "molecule": "N#Cc1ccc(CC(C(=O)O)C(F)(F)F)cc1", "product": "N#Cc1ccc(C[C](C(=O)O)C(F)(F)F)cc1 + [H]", "bond_dissociation_enthalpy_kcal_per_mol": 96.1}
{"substituent": "2-thienyl", "molecule": "O=C(O)C(Cc1cccs1)C(F)(F)F", "product": "O=C(O)[C](Cc1cccs1)C(F)(F)F + [H]", "bond_dissociation_enthalpy_kcal_per_mol": 96.7}
{"substituent": "4-aminophenyl", "molecule": "Nc1ccc(CC(C(=O)O)C(F)(F)F)cc1", "product": "Nc1ccc(C[C](C(=O)O)C(F)(F)F)cc1 + [H]", "bond_dissociation_enthalpy_kcal_per_mol": 96.8}
{"substituent": "methoxymethyl", "molecule": "COCCC(C(=O)O)C(F)(F)F", "product": "COCC[C](C(=O)O)C(F)(F)F + [H]", "bond_dissociation_enthalpy_kcal_per_mol": 97.0}
{"substituent": "chloromethyl", "molecule": "O=C(O)C(CCCl)C(F)(F)F", "product": "O=C(O)[C](CCCl)C(F)(F)F + [H]", "bond_dissociation_enthalpy_kcal_per_mol": 97.0}

{"substituent": "mercapto", "molecule": "COC(O)(CS)OC(F)(F)F", "product": "COC(O)([CH]S)OC(F)(F)F + [H]", "bond_dissociation_enthalpy_kcal_per_mol": 96.9}
{"substituent": "carbamoyl", "molecule": "COC(O)(CC(N)=O)OC(F)(F)F", "product": "COC(O)([CH]C(N)=O)OC(F)(F)F + [H]", "bond_dissociation_enthalpy_kcal_per_mol": 98.7}
{"substituent": "fluoro", "molecule": "COC(O)(CF)OC(F)(F)F", "product": "COC(O)([CH]F)OC(F)(F)F + [H]", "bond_dissociation_enthalpy_kcal_per_mol": 102.2}
{"substituent": "nitro", "molecule": "COC(O)(C[N+](=O)[O-])OC(F)(F)F", "product": "COC(O)([CH][N+](=O)[O-])OC(F)(F)F + [H]", "bond_dissociation_enthalpy_kcal_per_mol": 102.3}
{"substituent": "H", "molecule": "COC(C)(O)OC(F)(F)F", "product": "[CH2]C(O)(OC)OC(F)(F)F + [H]", "bond_dissociation_enthalpy_kcal_per_mol": 105.1}
{"substituent": "difluoromethyl", "molecule": "COC(O)(CC(F)F)OC(F)(F)F", "product": "COC(O)([CH]C(F)F)OC(F)(F)F + [H]", "bond_dissociation_enthalpy_kcal_per_mol": 105.2}